**Computed deprotonation enthalpies of C=C(C)CCC(=O)O (isolated molecules, 298.15 K, ±0.5 kcal/mol)**

ion formed: atom; deprotonation enthalpy (kcal/mol)
- C=C(C)CCC(=O)[O-]: O; 343.3
- C=C(C)C[CH-]C(=O)O: C; 365.0